**Geometry (calculated, gas phase, Å, at the energy minimum)**

48
C16H24N2O5S
H -2.08 -1.59 0.57
O -1.81 2.37 0.13
H 1.04 1.50 4.12
H 0.71 -3.06 -1.17
H -0.94 -1.79 -5.72
H 0.81 0.67 -4.41
H -0.18 -0.01 -0.40
H -1.26 -1.44 2.62
H -0.19 2.18 -1.15
C 1.75 1.41 2.09
C 0.78 -0.14 -3.70
S 2.82 -1.28 -0.42
H 2.02 1.18 -0.02
C 1.69 -1.26 -1.78
H 2.80 1.28 2.33
H -1.25 -0.09 -5.38
C -0.63 1.02 2.86
O 3.85 -0.34 -0.72
C 0.73 -2.25 -1.88
H 0.11 2.88 0.45
O -2.31 0.40 1.23
O -1.19 -1.94 0.73
H -2.20 -1.35 -4.58
O 3.10 -2.64 -0.10
C -0.21 -2.18 -2.90
H -0.86 2.06 2.62
H 1.10 -0.12 3.46
H -3.61 1.47 0.12
C 1.73 -0.20 -2.69
H 2.50 0.55 -2.60
H -2.56 0.57 3.74
H -1.40 1.31 4.85
H -2.33 0.64 -0.83
H -1.23 -0.38 4.42
C -0.43 2.10 -0.08
C -0.03 0.70 0.41
C -0.20 -1.13 -3.82
C -1.21 -1.08 -4.94
C 0.86 0.92 3.22
N 1.99 -0.69 0.85
C 1.46 0.68 0.78
H 1.58 2.49 1.95
H -0.96 -2.95 -2.99
C -1.51 0.60 4.03
N -0.70 -1.17 1.82
H 1.33 -1.36 1.24
C -2.56 1.20 0.09
C -0.92 0.25 1.57
SMILES: Cc1ccc(S(=O)(=O)N[C@@H]2CC[C@H](C)[C@@]3(NO)OCOC[C@@H]23)cc1